Conformers (computed, gas phase, atoms numbered as in the SMILES, hydrogens last, ±0.004 eV)

CC(C)(C)c1ccc2ccc(F)nc2c1:

conformer	shape	relative energy (eV)
1	C1-C2-C5-C6 180°	0.000
2	C1-C2-C5-C6 0°	0.032

NC(=O)[C@@H]1C[N@@]1S:

conformer	shape	relative energy (eV)
1	H8-N1-C2-O3 -168°; N1-C2-C4-C5 61°; C5-N6-S7-H13 36°	0.000
2	H8-N1-C2-O3 -169°; N1-C2-C4-C5 63°; C5-N6-S7-H13 -106°	0.018
3	H8-N1-C2-O3 -168°; N1-C2-C4-C5 58°; C5-N6-S7-H13 172°	0.020